Molecules in contact (calculated, isolated molecules, best geometry found, against the relaxed molecules far apart, ±0.1 kcal/mol):

pair	energy gained on contact (kcal/mol)	closest contact
CC[C@@H](C)[SiH3] with uracil (O=c1cc[nH]c(=O)[nH]1)	4.0	H···H 2.73 Å
O=C=C/C=C/Cl with formaldehyde (C=O)	4.2	H···O 2.36 Å
FCC[SiH3] with c1cnc[nH]1	4.7	H···H 2.55 Å
C=CCC(O)O with hydrogen chloride (Cl)	5.3	O···H 1.84 Å
CCNC(N)=O with acetaldehyde (CC=O)	7.7	H···O 2.04 Å
COCN1CC1 with OC=O	11.7	N···H 1.71 Å

13
O=C=C/C=C/Cl and C=O, energy gained on contact 4.2 kcal/mol
O 0.979 -0.720 -2.134
C 0.188 -0.054 -1.604
C -0.735 0.727 -1.073
C -0.958 0.872 0.355
C -1.899 1.684 0.840
Cl -2.169 1.863 2.534
H -1.329 1.274 -1.792
H -0.335 0.299 1.025
H -2.553 2.285 0.227
C 2.214 -2.068 0.400
O 1.393 -1.293 0.826
H 2.393 -2.175 -0.679
H 2.812 -2.694 1.076

20
FCC[SiH3] and c1cnc[nH]1, energy gained on contact 4.7 kcal/mol
F -0.871 -0.173 -3.017
C -1.425 0.319 -1.830
C -0.646 1.510 -1.341
Si -1.252 2.103 0.337
H -1.397 -0.493 -1.105
H -2.464 0.570 -2.049
H -0.709 2.320 -2.069
H 0.401 1.229 -1.233
H -2.010 1.049 1.040
H -0.135 2.564 1.181
H -2.174 3.247 0.147
C 1.888 -2.312 0.613
C 1.151 -1.404 -0.091
N 0.575 -0.488 0.764
C 0.963 -0.843 1.965
N 1.759 -1.941 1.930
H 2.472 -3.161 0.311
H 0.999 -1.354 -1.155
H 0.700 -0.346 2.883
H 2.176 -2.397 2.720